Conformers of C[S@](=O)N[C@H](CO)C(=O)O (calculated, gas phase, atoms numbered as in the SMILES, hydrogens last, from a machine-learned potential, ±0.4 kJ/mol)

conformer	shape	ΔE (kJ/mol)
1	C1-S2-N4-C5 70°; S2-N4-C5-C6 -152°; N4-C5-C6-O7 -61°; C5-C6-O7-H18 -73°; N4-C5-C8-O9 125°; hydrogen bond O7-H···O9 2.15 Å; hydrogen bond O10-H···O3 1.67 Å	0.0
2	C1-S2-N4-C5 -175°; S2-N4-C5-C6 -41°; N4-C5-C6-O7 -56°; C5-C6-O7-H18 80°; N4-C5-C8-O9 12°; hydrogen bond O7-H···O3 1.95 Å	1.2
3	C1-S2-N4-C5 79°; S2-N4-C5-C6 -142°; N4-C5-C6-O7 56°; C5-C6-O7-H18 -56°; N4-C5-C8-O9 16°	10.4
4	C1-S2-N4-C5 -174°; S2-N4-C5-C6 -45°; N4-C5-C6-O7 -53°; C5-C6-O7-H18 82°; N4-C5-C8-O9 -103°; hydrogen bond O7-H···O3 1.89 Å; hydrogen bond O10-H···O7 1.79 Å	12.4
5	C1-S2-N4-C5 179°; S2-N4-C5-C6 -94°; N4-C5-C6-O7 -52°; C5-C6-O7-H18 178°; N4-C5-C8-O9 171°	18.0